Conformers, computed (isolated molecules, atoms numbered as in the SMILES, hydrogens last, ±0.4 kJ/mol)

CS(=O)(=O)CC(=O)CCc1ccccc1:

conformer: shape | relative energy (kJ/mol)
1: C1-S2-C5-C6 -52°; S2-C5-C6-O7 102°; C5-C6-C8-C9 153°; C6-C8-C9-C10 -63°; C8-C9-C10-C11 111° | 0.0
2: C1-S2-C5-C6 69°; S2-C5-C6-O7 -91°; C5-C6-C8-C9 96°; C6-C8-C9-C10 -59°; C8-C9-C10-C11 99° | 6.4
3: C1-S2-C5-C6 -69°; S2-C5-C6-O7 83°; C5-C6-C8-C9 173°; C6-C8-C9-C10 179°; C8-C9-C10-C11 78° | 6.6

CS(=O)(=O)CC(=O)COO:

1: C1-S2-C5-C6 -62°; S2-C5-C6-O7 71°; C5-C6-C8-O9 41°; C6-C8-O9-O10 77°; C8-O9-O10-H18 -100°; hydrogen bond O10-H···O4 1.84 Å | 0.0
2: C1-S2-C5-C6 68°; S2-C5-C6-O7 -87°; C5-C6-C8-O9 -176°; C6-C8-O9-O10 -68°; C8-O9-O10-H18 88°; hydrogen bond O10-H···O7 2.21 Å | 6.3
3: C1-S2-C5-C6 -72°; S2-C5-C6-O7 84°; C5-C6-C8-O9 -32°; C6-C8-O9-O10 -60°; C8-O9-O10-H18 -114° | 8.4
4: C1-S2-C5-C6 68°; S2-C5-C6-O7 -85°; C5-C6-C8-O9 175°; C6-C8-O9-O10 69°; C8-O9-O10-H18 -87°; hydrogen bond O10-H···O7 2.20 Å | 9.0

CS(=O)(=O)CC(=O)CS(C)(=O)=O:

1: C1-S2-C5-C6 -71°; S2-C5-C6-O7 93°; C5-C6-C8-S9 -87°; C6-C8-S9-C10 -71° | 0.0
2: C1-S2-C5-C6 -55°; S2-C5-C6-O7 116°; C5-C6-C8-S9 132°; C6-C8-S9-C10 71° | 5.6
3: C1-S2-C5-C6 -69°; S2-C5-C6-O7 91°; C5-C6-C8-S9 -73°; C6-C8-S9-C10 176° | 6.2
4: C1-S2-C5-C6 59°; S2-C5-C6-O7 -5°; C5-C6-C8-S9 94°; C6-C8-S9-C10 74° | 11.6

CS(=O)(=O)CC(=O)C[SiH3]:

1: C1-S2-C5-C6 67°; S2-C5-C6-O7 -89°; C5-C6-C8-Si9 84° | 0.0
2: C1-S2-C5-C6 -71°; S2-C5-C6-O7 70°; C5-C6-C8-Si9 78° | 0.6
3: C1-S2-C5-C6 -68°; S2-C5-C6-O7 88°; C5-C6-C8-Si9 165° | 4.6